**Isomers (calculated, isolated molecules, 298.15 K)**

C13H24N2 (±0.2 kcal/mol)

isomer,ΔH relative to the lowest isomer listed (kcal/mol)
CN(C)[C@H]1C[C@@H]2C[C@H]3CCNC[C@H]3C[C@H]21,6.0
CN(C)[C@H]1C[C@H]2C[C@@H]3CCNC[C@H]3C[C@@H]21,4.8
CN(C)[C@H]1C[C@H]2C[C@H]3CCNC[C@H]3C[C@H]21,1.4
CN(C)[C@H]1C[C@@H]2C[C@H]3CCNC[C@H]3C[C@@H]21,0.0

C11H17ClN4O3S2 (±0.3 kcal/mol)

isomer,ΔH relative to the lowest isomer listed (kcal/mol)
COCc1nnc(OC)nc1N[C@H](Cl)[C@]1(OC)CSCS1,0.5
COCc1nnc(OC)nc1N[C@H](Cl)[C@@]1(OC)CSCS1,0.0

C10H19NO2 (±0.2 kcal/mol)

isomer,ΔH relative to the lowest isomer listed (kcal/mol)
CCO[C@H]1C[C@@H]2CCN[C@@H](OC)[C@H]21,8.1
CCO[C@H]1C[C@@H]2CCN[C@H](OC)[C@H]21,6.5
CCO[C@H]1C[C@H]2CCN[C@@H](OC)[C@H]21,1.6
CCO[C@H]1C[C@H]2CCN[C@H](OC)[C@H]21,0.0

C9H18N2O5S (±0.7 kcal/mol)

isomer,ΔH relative to the lowest isomer listed (kcal/mol)
CO[C@]1(S(N)(=O)=O)C[C@@]1(/C=N/O)OC(C)(C)C,64.3
CC(=O)[C@]1(S(=O)(=O)NC(C)C)CO[C@@H](CO)N1,2.2
CO[C@]1(C(=O)NC(C)(C)C)C[C@@H](S(N)(=O)=O)O1,0.0

C8H12ClP (±0.2 kcal/mol)

isomer,ΔH relative to the lowest isomer listed (kcal/mol)
CP(C)[C@@H]1C=C[C@@H](Cl)C=C1,0.6
CP(C)[C@@H]1C=C[C@H](Cl)C=C1,0.0

C7H13ClO2 (±0.5 kcal/mol)

isomer,ΔH relative to the lowest isomer listed (kcal/mol)
COC[C@H](Cl)CC[C@H]1CO1,54.7
COCCC[C@H](Cl)C(C)=O,25.7
CC(=O)CC[C@H](Cl)CCO,12.8
CC[C@H](Cl)CCOC(C)=O,2.2
CC(C)CC[C@H](Cl)C(=O)O,0.0